## Proton affinities of C=Cc1cc(CO)ccn1, computed (isolated molecules, 298.15 K, ±0.5 kcal/mol)

| ion formed | atom | proton affinity (kcal/mol) |
| --- | --- | --- |
| C=Cc1cc(CO)cc[nH+]1 | N | 229.6 |
| C=Cc1cc(C[OH2+])ccn1 | O | 184.6 |